Letter cut from magnesium oxide, Mg12O12, heated, 1.5 ps at each temperature, computed:

{"temperature (K)": "300", "bonds left from before heating": "97%", "pieces": "1", "outcome": "holds its shape"}
{"temperature (K)": "700", "bonds left from before heating": "97%", "pieces": "1", "outcome": "bends but holds"}
{"temperature (K)": "1100", "bonds left from before heating": "97%", "pieces": "1", "outcome": "folds up"}
{"temperature (K)": "1600", "bonds left from before heating": "90%", "pieces": "1", "outcome": "bends but holds"}
{"temperature (K)": "2200", "bonds left from before heating": "90%", "pieces": "1", "outcome": "bends but holds"}

Ring cut from silver chloride, Ag16Cl16:

Root-mean-square spreads of the atoms along three axes (Å): as cut 6.2 × 5.6 × 0.0, relaxed 3.0 × 2.6 × 1.8

Energy released: 16.2 eV, ±2%

As cut (Å):
Cl (-10.82, -2.70, -0.02); Ag (-10.80, 0.00, -0.02); Cl (-10.81, 2.71, 0.00); Ag (-8.12, -8.12, -0.01); Cl (-8.09, -5.44, 0.01); Ag (-8.13, -2.72, -0.00); Cl (-8.12, 0.03, -0.01); Ag (-8.09, 2.71, 0.02); Cl (-8.11, 5.41, 0.01); Cl (-5.38, -8.10, 0.01); Ag (-5.40, -5.41, -0.03); Ag (-5.40, 5.41, 0.02); Cl (-5.34, 8.07, -0.00); Ag (-2.71, -8.08, -0.02); Cl (-2.69, 5.39, -0.01); Ag (-2.72, 8.07, 0.02); Cl (-0.03, -8.11, 0.02); Ag (0.03, 5.36, 0.03); Cl (-0.02, 8.10, -0.03); Ag (2.72, -8.09, 0.02); Cl (2.70, -5.38, -0.00); Cl (2.74, 5.39, 0.05); Ag (2.69, 8.12, 0.00); Cl (5.42, -8.10, 0.02); Ag (5.38, -5.42, 0.00); Cl (5.41, -2.71, 0.01); Ag (5.41, 0.04, 0.03); Cl (5.39, 2.70, -0.05); Ag (5.45, 5.41, 0.01); Ag (8.08, -2.71, -0.01); Cl (8.10, 0.01, 0.02); Ag (8.13, 2.70, 0.00)

Relaxed (Å):
Cl -4.71 -1.19 -2.68
Ag -5.33 0.46 -1.04
Cl -6.08 2.26 0.34
Ag -3.45 -4.12 1.60
Cl -5.02 -5.08 0.11
Ag -4.80 -3.08 -1.16
Cl -4.57 -1.21 1.28
Ag -4.17 1.05 2.07
Cl -3.21 2.94 3.17
Cl -1.79 -3.25 3.11
Ag -2.06 -1.04 1.49
Ag -4.27 3.82 0.13
Cl -2.77 5.64 -0.15
Ag 0.26 -3.25 1.86
Cl -2.15 1.71 -0.43
Ag -1.42 4.75 1.57
Cl 2.49 -3.29 1.05
Ag -1.21 1.79 2.26
Cl 0.31 4.03 3.09
Ag 2.52 -3.37 -1.35
Cl -1.72 -2.81 -0.68
Cl 2.20 2.45 -0.90
Ag 1.24 3.26 1.08
Cl 1.80 -3.59 -3.68
Ag -0.16 -3.10 -2.43
Cl 0.33 -0.14 1.78
Ag -2.44 -0.49 -1.66
Cl -0.55 -0.12 -3.55
Ag 0.09 1.46 -1.64
Ag 2.06 -0.31 0.04
Cl 3.74 -0.86 -1.66
Ag 1.69 -0.77 -2.91

Rocket cut from lithium fluoride, Li23F23, heated, 1.5 ps at each temperature:

| temperature (K) | bonds left from before heating | pieces | outcome |
| --- | --- | --- | --- |
| 300 | 96% | 1 | bends but holds |
| 700 | 84% | 1 | rearranges |
| 1100 | 69% | 1 | loses its order |
| 1600 | 32% | 1 | loses its order |
| 2200 | 19% | 1 | loses its order |

Relaxed (Å):
F -5.20 -1.13 -4.34
Li -3.98 -1.46 -3.21
Li -4.96 0.51 -4.74
F -2.72 -0.60 -2.46
F -1.35 -0.67 0.50
Li -1.18 -0.75 2.23
F -1.25 -0.77 4.06
Li -1.21 -0.64 5.80
F -1.38 -0.40 7.57
Li -1.39 -0.05 9.27
F -1.28 1.64 -1.96
F -3.83 1.62 -4.20
Li -2.62 1.19 -3.00
Li -1.37 -0.17 -1.31
F 0.54 -0.28 -1.46
Li 0.44 -0.15 0.37
F 0.62 -0.22 2.25
Li 0.56 -0.12 4.03
F 0.63 -0.12 5.90
Li 0.46 -0.11 7.70
F 0.41 -0.67 9.65
Li 0.33 0.62 10.95
Li 0.41 1.70 -1.42
F 0.53 1.77 0.44
Li 0.74 1.77 2.19
F 0.63 1.86 4.03
Li 0.75 1.84 5.80
F 0.66 1.99 7.68
Li 0.28 2.32 9.38
F -1.05 1.44 10.23
Li 2.29 -0.71 -1.41
F 2.54 -0.26 0.35
Li 2.51 -0.14 2.15
F 2.62 -0.22 4.06
Li 2.53 -0.09 5.85
F 2.53 -0.05 7.82
Li 2.15 -0.12 9.53
Li 2.37 1.64 0.24
F 2.64 1.78 2.16
Li 2.56 1.68 3.96
F 2.67 1.83 5.85
Li 2.47 1.75 7.60
F 1.73 1.50 10.25
Li 3.21 1.29 -2.72
F 2.29 2.13 -1.54
F 3.43 -0.36 -2.68

Windmill cut from gold, Au40:

Root-mean-square spreads of the atoms along three axes (Å): as cut 4.8 × 3.8 × 1.4, relaxed 3.3 × 2.3 × 1.9

Energy released: 23.1 eV, error not measured